Calculated positions (Å) and forces (eV/Å, ±0.009), distorted molecules. Atoms in the order of the SMILES, hydrogens last

**CC(C)CC(=O)/N=C\c1ccccc1**

Energy above the relaxed shape: 1.785 eV

atom x y z Fx Fy Fz
C1 -0.394 1.097 -2.187 -0.537 0.397 1.429
C2 -0.437 -0.335 -2.539 -0.320 -1.768 -1.682
C3 -1.825 -0.747 -3.199 2.571 -3.158 7.052
C4 -0.108 -1.227 -1.353 -2.708 -1.667 -1.604
C5 1.257 -1.170 -0.925 4.057 0.265 1.822
O6 2.205 -0.587 -1.459 -1.748 -0.888 0.454
N7 1.531 -2.000 0.245 -0.463 0.680 -0.793
C8 1.332 -1.635 1.449 0.654 -1.535 1.451
C9 0.875 -0.349 2.013 -0.624 -1.393 0.215
C10 0.981 0.831 1.298 0.715 1.839 -0.987
C11 0.513 2.026 1.880 -0.665 -2.576 0.619
C12 -0.166 1.930 3.131 1.568 6.075 -3.105
C13 -0.198 0.816 3.777 -2.308 -4.092 5.256
C14 0.229 -0.370 3.275 1.113 -2.730 -0.525
H15 -0.668 1.685 -3.018 -0.130 0.867 -0.991
H16 0.564 1.411 -1.795 0.245 0.048 -0.122
H17 -1.140 1.297 -1.404 0.090 0.052 -0.068
H18 0.325 -0.548 -3.298 0.018 0.155 0.076
H19 -1.788 -1.783 -3.508 -0.082 -0.360 0.247
H20 -2.002 -0.235 -3.977 -1.457 4.163 -5.543
H21 -2.559 -0.594 -2.389 -0.157 -0.201 -0.679
H22 -0.294 -2.345 -1.673 0.159 1.943 0.872
H23 -0.792 -0.959 -0.525 0.336 -0.484 -0.100
H24 1.564 -2.432 2.277 -0.449 1.337 -1.585
H25 1.512 0.909 0.284 -0.837 -0.390 1.808
H26 0.636 2.891 1.307 -0.051 1.428 -0.318
H27 -0.459 2.863 3.626 -0.162 -0.404 -0.344
H28 -0.686 0.730 4.803 0.639 0.505 -1.395
H29 0.074 -1.348 3.896 0.537 1.893 -1.458

Bond to hydrogen, length, relaxed length, force on H away from its neighbour:
C1–H15 1.054 1.090 1.299
C1–H16 1.082 1.088 0.187
C1–H17 1.100 1.093 -0.100
C2–H18 1.096 1.093 -0.070
C3–H19 1.082 1.089 0.271
C3–H20 0.948 1.089 7.069
C3–H21 1.104 1.092 -0.422
C4–H22 1.178 1.093 -2.107
C4–H23 1.107 1.096 -0.400
C8–H24 1.172 1.089 -2.117
C10–H25 1.147 1.078 -2.012
C11–H26 1.045 1.081 1.351
C12–H27 1.096 1.082 -0.456
C13–H28 1.139 1.080 -1.568
C14–H29 1.169 1.082 -2.430

**COc1ccc(/C=C/C(=O)CCl)cc1**

Energy above the relaxed shape: 5.121 eV

atom x y z Fx Fy Fz
C1 -3.205 1.627 -3.426 0.217 0.802 0.124
O2 -3.052 1.475 -2.025 -3.121 1.848 0.070
C3 -1.969 1.050 -1.424 0.078 -1.191 -2.334
C4 -0.973 0.508 -2.182 3.147 -0.964 3.632
C5 0.181 -0.050 -1.552 -2.031 0.316 -0.699
C6 0.294 -0.199 -0.239 -2.661 3.099 6.847
C7 1.424 -0.710 0.573 -2.292 -0.616 -3.789
C8 1.545 -0.896 1.873 5.718 -3.024 -5.442
C9 2.808 -1.533 2.204 5.636 -2.150 -0.417
O10 3.868 -2.048 1.396 -6.553 3.095 4.266
C11 3.001 -1.532 3.777 9.722 3.239 -4.965
Cl12 1.812 -2.120 4.550 -6.294 -3.295 4.431
C13 -0.819 0.463 0.605 -0.266 -0.657 -3.837
C14 -2.006 0.982 -0.059 5.933 -2.083 1.637
H15 -3.124 0.638 -3.860 -0.620 -0.089 -0.485
H16 -2.376 2.209 -3.816 0.253 0.163 -0.113
H17 -4.143 2.244 -3.652 1.181 -1.475 0.586
H18 -0.823 0.452 -3.170 -0.713 0.382 -3.693
H19 0.931 -0.519 -2.067 1.653 -0.736 -2.021
H20 2.050 -1.245 -0.083 1.574 -0.446 -0.398
H21 0.918 -0.443 2.408 -4.379 2.901 5.385
H22 3.341 -0.525 4.102 -1.202 0.266 -0.480
H23 4.082 -1.911 3.988 -1.937 -0.784 -0.410
H24 -0.671 0.491 1.663 -0.413 0.035 0.412
H25 -2.741 1.395 0.482 -2.630 1.362 1.695

Bond to hydrogen, length, relaxed length, force on H away from its neighbour:
C1–H15 1.083 1.091 0.229
C1–H16 1.085 1.091 0.321
C1–H17 1.145 1.084 -1.878
C4–H18 1.001 1.078 3.517
C5–H19 1.024 1.082 2.565
C7–H20 1.053 1.085 1.411
C8–H21 0.941 1.082 7.380
C11–H22 1.111 1.089 -0.267
C11–H23 1.165 1.083 -1.617
C13–H24 1.069 1.081 0.352
C14–H25 1.002 1.080 3.407

**CO/C(CC(=O)O)=N\CSC**

Energy above the relaxed shape: 0.251 eV

atom x y z Fx Fy Fz
C1 1.040 2.060 -1.899 -0.109 0.374 6.170
O2 0.191 0.959 -1.480 0.082 0.020 -0.759
C3 -0.123 0.712 -0.198 0.211 0.281 -0.114
C4 0.369 1.660 0.858 0.002 0.009 -0.017
C5 0.065 1.367 2.332 0.020 0.024 0.036
O6 0.497 2.115 3.169 -0.018 -0.026 -0.031
O7 -0.664 0.302 2.622 0.018 0.025 0.022
N8 -0.827 -0.304 0.104 -0.010 -0.015 -0.025
C9 -1.240 -1.211 -0.950 -0.023 -0.007 -0.024
S10 0.024 -2.440 -1.338 -0.002 0.008 -0.012
C11 -0.008 -3.363 0.209 -0.026 -0.027 -0.010
H12 1.096 2.056 -2.895 0.102 -0.162 -3.668
H13 2.030 1.931 -1.393 -0.626 0.113 -0.812
H14 0.610 3.005 -1.478 0.342 -0.614 -0.754
H15 -0.025 2.659 0.665 -0.003 0.000 -0.011
H16 1.453 1.753 0.792 0.007 -0.002 -0.009
H17 -0.892 -0.150 1.765 -0.012 -0.015 -0.024
H18 -1.448 -0.692 -1.885 0.006 -0.010 0.016
H19 -2.137 -1.729 -0.620 0.011 0.004 0.008
H20 0.285 -2.733 1.044 0.007 0.017 0.017
H21 0.708 -4.175 0.106 -0.001 0.002 0.003
H22 -0.997 -3.781 0.384 0.019 0.002 -0.001

Bond to hydrogen, length, relaxed length, force on H away from its neighbour:
C1–H12 0.998 1.084 3.669
C1–H13 1.119 1.088 -0.934
C1–H14 1.120 1.088 -0.933
C4–H15 1.091 1.091 0.003
C4–H16 1.090 1.090 0.007
O7–H17 0.995 0.995 0.030
C9–H18 1.089 1.089 -0.020
C9–H19 1.087 1.087 -0.009
C11–H20 1.086 1.086 0.025
C11–H21 1.087 1.087 -0.002
C11–H22 1.088 1.088 -0.018

**O=CC(=O)CCC(=O)C(F)F**

Energy above the relaxed shape: 1.172 eV

atom x y z Fx Fy Fz
O1 2.660 -2.423 0.855 0.189 -0.124 0.024
C2 2.078 -2.325 -0.194 0.533 -0.094 0.699
C3 0.774 -1.553 -0.339 8.020 0.267 15.406
O4 0.282 -1.568 -1.283 -8.868 -0.188 -16.853
C5 0.250 -0.848 0.882 0.157 0.146 0.794
C6 -0.837 0.146 0.536 0.079 -0.035 -0.040
C7 -0.291 1.299 -0.263 -0.037 -0.018 0.036
O8 0.867 1.415 -0.586 0.004 -0.005 -0.028
C9 -1.280 2.399 -0.645 0.027 0.020 0.027
F10 -2.387 1.856 -1.199 -0.021 -0.011 -0.018
F11 -1.663 3.039 0.489 -0.004 -0.004 -0.008
H12 2.430 -2.792 -1.128 0.020 -0.046 -0.088
H13 1.089 -0.375 1.392 -0.057 0.026 0.051
H14 -0.127 -1.615 1.564 -0.001 0.038 0.018
H15 -1.307 0.552 1.433 -0.019 0.006 -0.001
H16 -1.631 -0.318 -0.050 -0.027 0.009 -0.013
H17 -0.840 3.117 -1.333 0.005 0.011 -0.010

Bond to hydrogen, length, relaxed length, force on H away from its neighbour:
C2–H12 1.102 1.102 0.100
C5–H13 1.090 1.090 -0.009
C5–H14 1.093 1.093 -0.015
C6–H15 1.091 1.091 0.010
C6–H16 1.090 1.090 0.023
C9–H17 1.087 1.087 0.016

**NC(=O)/C=C/[N+](=O)[O-]**

Energy above the relaxed shape: 1.229 eV

atom x y z Fx Fy Fz
N1 0.913 2.136 -0.461 2.289 -3.385 -1.486
C2 -0.021 1.322 -0.014 -5.477 4.677 3.782
O3 -1.055 1.945 0.582 3.753 -3.515 -2.360
C4 0.161 -0.108 -0.064 2.530 0.866 -1.930
C5 -0.701 -0.931 0.415 0.238 -1.450 -0.341
N6 -0.478 -2.393 0.278 2.730 5.065 -1.366
O7 -1.327 -2.960 0.786 -5.031 -4.829 2.902
O8 0.497 -2.825 -0.274 1.271 -0.487 -0.814
H9 0.869 3.079 -0.447 -0.917 3.244 0.448
H10 1.671 1.786 -1.014 0.209 -0.295 -0.015
H11 1.037 -0.491 -0.604 -0.330 0.061 0.395
H12 -1.593 -0.634 0.863 -1.269 0.048 0.786

Bond to hydrogen, length, relaxed length, force on H away from its neighbour:
N1–H9 0.944 1.004 3.289
N1–H10 1.001 1.000 0.270
C4–H11 1.098 1.081 -0.479
C5–H12 1.041 1.077 1.439

**O=Cc1ccc(CO)[nH]1**

Energy above the relaxed shape: 0.880 eV

atom x y z Fx Fy Fz
O1 2.629 -2.087 0.281 1.382 -1.426 1.804
C2 2.278 -1.582 -0.724 -3.794 2.819 -0.709
C3 1.016 -0.707 -0.734 1.495 -1.666 -0.624
C4 0.417 -0.031 -1.736 -0.284 0.872 -1.532
C5 -0.694 0.633 -1.143 -1.410 2.486 -3.527
C6 -0.726 0.389 0.165 -0.793 -0.793 2.239
C7 -1.676 0.750 1.315 1.454 0.239 -2.312
O8 -1.027 1.094 2.487 2.315 2.853 0.114
N9 0.234 -0.534 0.344 2.787 -1.514 4.034
H10 2.724 -1.616 -1.697 0.883 -0.414 -0.734
H11 0.773 0.017 -2.762 -0.308 0.062 0.259
H12 -1.416 1.310 -1.663 0.866 -0.762 0.451
H13 -2.239 -0.107 1.503 -1.066 -1.333 0.585
H14 -2.317 1.510 0.924 -0.594 0.666 -0.031
H15 -0.436 1.927 2.280 -1.803 -2.548 0.704
H16 0.683 -0.828 1.237 -1.128 0.458 -0.724

Bond to hydrogen, length, relaxed length, force on H away from its neighbour:
C2–H10 1.071 1.102 1.048
C4–H11 1.087 1.077 -0.343
C5–H12 1.118 1.076 -1.230
C7–H13 1.042 1.090 1.777
C7–H14 1.068 1.091 0.842
O8–H15 1.042 0.960 -3.199
N9–H16 1.042 1.006 -1.236

**C/N=C(/Cc1cccs1)C(=O)O**

Energy above the relaxed shape: 4.465 eV

atom x y z Fx Fy Fz
C1 2.472 -0.607 -2.358 1.221 5.273 -2.055
N2 1.320 -1.079 -1.739 -0.008 -1.496 -1.188
C3 0.949 -0.712 -0.626 -1.722 0.738 3.443
C4 -0.264 -1.322 0.073 -2.055 0.472 -3.538
C5 -1.455 -0.358 0.429 3.245 -2.062 0.552
C6 -1.693 0.068 1.734 -2.201 2.145 -4.039
C7 -2.638 1.148 1.630 -1.738 0.895 0.692
C8 -3.024 1.424 0.265 5.407 -3.381 5.921
S9 -2.287 0.417 -0.796 0.662 -0.636 -1.080
C10 1.612 0.383 0.145 -3.940 -14.229 7.602
O11 1.958 1.344 -0.149 5.118 15.263 -5.776
O12 1.825 0.014 1.576 -6.729 -10.097 -6.358
H13 3.309 0.133 -1.727 -2.196 -2.620 -1.550
H14 2.854 -1.379 -3.007 0.740 -0.092 0.287
H15 2.041 0.226 -3.180 1.153 -1.969 1.895
H16 -0.551 -2.119 -0.681 -0.134 0.814 0.957
H17 -0.013 -1.796 0.943 0.984 -1.118 2.247
H18 -1.309 -0.387 2.563 1.040 -0.766 1.983
H19 -3.173 1.657 2.579 1.382 -1.138 -2.521
H20 -3.793 1.897 0.023 -6.206 4.419 -2.044
H21 2.231 0.658 1.881 5.979 9.581 4.571

Bond to hydrogen, length, relaxed length, force on H away from its neighbour:
C1–H13 1.283 1.089 -3.706
C1–H14 1.078 1.086 0.155
C1–H15 1.247 1.088 -2.963
C4–H16 1.134 1.088 -1.174
C4–H17 1.022 1.089 2.673
C6–H18 1.021 1.080 2.343
C7–H19 1.202 1.079 -3.086
C8–H20 0.935 1.077 7.871
O12–H21 0.820 0.966 12.183

**CP(C)/C=C/C=C\C=C/N**

Energy above the relaxed shape: 1.066 eV

atom x y z Fx Fy Fz
C1 -2.114 3.180 1.315 3.907 -0.540 -0.979
P2 -2.192 1.947 -0.052 2.228 -1.015 -0.036
C3 -2.031 3.031 -1.471 -0.064 1.229 -0.237
C4 -0.359 1.453 -0.099 -1.906 -0.137 0.897
C5 0.015 0.175 -0.024 -2.674 -1.919 -0.166
C6 1.325 -0.300 0.073 2.104 -2.559 -0.386
C7 1.742 -1.642 0.039 0.312 3.071 0.185
C8 0.929 -2.740 0.011 -1.120 -5.481 -0.391
C9 1.335 -4.109 -0.025 0.603 3.113 0.549
N10 2.677 -4.484 0.035 -2.706 -2.083 -0.838
H11 -1.227 3.905 1.183 -1.243 -1.112 0.213
H12 -2.974 3.718 1.256 -2.576 1.530 0.402
H13 -1.971 2.600 2.216 -0.260 0.214 0.385
H14 -1.239 3.774 -1.340 0.187 -0.246 -0.057
H15 -2.926 3.607 -1.519 -0.953 0.598 -0.168
H16 -1.944 2.559 -2.436 0.222 -0.488 -0.091
H17 0.418 2.164 0.040 0.425 1.044 -0.148
H18 -0.817 -0.615 -0.066 1.252 1.151 0.085
H19 2.139 0.384 0.046 0.371 0.791 0.120
H20 2.806 -1.842 0.026 0.127 0.323 0.067
H21 -0.138 -2.737 -0.042 -0.498 0.801 0.020
H22 0.577 -4.889 -0.030 0.363 0.113 -0.126
H23 3.305 -3.795 0.288 1.416 0.995 0.685
H24 2.814 -5.448 0.312 0.485 0.605 0.014

Bond to hydrogen, length, relaxed length, force on H away from its neighbour:
C1–H11 1.153 1.091 -1.680
C1–H12 1.016 1.090 2.967
C1–H13 1.081 1.089 0.172
C3–H14 1.094 1.091 -0.039
C3–H15 1.065 1.090 1.131
C3–H16 1.078 1.088 0.313
C4–H17 1.062 1.091 0.990
C5–H18 1.148 1.084 -1.702
C6–H19 1.064 1.083 0.790
C7–H20 1.083 1.083 0.064
C8–H21 1.068 1.080 0.499
C9–H22 1.088 1.081 -0.333
N10–H23 0.966 1.005 1.810
N10–H24 1.012 1.004 -0.507